Conformers, computed (isolated molecules, atoms numbered as in the SMILES, hydrogens last, machine-learned potential, ±0.4 kJ/mol)

**C1C[C@@H]2COCC[C@]23CCN[C@H]3C1**

| conformer | shape | energy above the lowest (kJ/mol) |
| --- | --- | --- |
| 1 | differs in other angles | 0.0 |
| 2 | differs in other angles | 4.8 |

**O=C(CC1CCCC1)c1ncc(B(O)O)o1**

| conformer | shape | energy above the lowest (kJ/mol) |
| --- | --- | --- |
| 1 | O1-C2-C3-C4 76°; C2-C3-C4-C5 -179°; O1-C2-C9-N10 177°; C11-C12-B13-O14 0°; C12-B13-O14-H29 180° | 0.0 |
| 2 | O1-C2-C3-C4 106°; C2-C3-C4-C5 -175°; O1-C2-C9-N10 177°; C11-C12-B13-O14 -179°; C12-B13-O14-H29 0° | 11.2 |
| 3 | O1-C2-C3-C4 76°; C2-C3-C4-C5 64°; O1-C2-C9-N10 179°; C11-C12-B13-O14 180°; C12-B13-O14-H29 0° | 11.8 |
| 4 | O1-C2-C3-C4 -101°; C2-C3-C4-C5 180°; O1-C2-C9-N10 -176°; C11-C12-B13-O14 179°; C12-B13-O14-H29 -180° | 19.3 |
| 5 | O1-C2-C3-C4 76°; C2-C3-C4-C5 -178°; O1-C2-C9-N10 177°; C11-C12-B13-O14 0°; C12-B13-O14-H29 -180° | 20.0 |

**COC#Cc1cnc(S(C)(=O)=O)o1**

| conformer | shape | energy above the lowest (kJ/mol) |
| --- | --- | --- |
| 1 | N7-C8-S9-C10 3° | 0.0 |
| 2 | N7-C8-S9-C10 0° | 1.4 |
| 3 | N7-C8-S9-C10 -81° | 4.7 |

**NNc1cccnc1**

| conformer | shape | energy above the lowest (kJ/mol) |
| --- | --- | --- |
| 1 | H9-N1-N2-C3 34°; N1-N2-C3-C4 24° | 0.0 |
| 2 | H9-N1-N2-C3 34°; N1-N2-C3-C4 -159° | 0.7 |
| 3 | H9-N1-N2-C3 92°; N1-N2-C3-C4 24° | 2.2 |
| 4 | H9-N1-N2-C3 93°; N1-N2-C3-C4 -161° | 5.2 |

**O=C(Br)/C=C/[C@@H](O)CF**

| conformer | shape | energy above the lowest (kJ/mol) |
| --- | --- | --- |
| 1 | O1-C2-C4-C5 179°; C4-C5-C6-O7 -3°; C5-C6-O7-H13 175°; C5-C6-C8-F9 178° | 0.0 |
| 2 | O1-C2-C4-C5 1°; C4-C5-C6-O7 -2°; C5-C6-O7-H13 176°; C5-C6-C8-F9 178° | 1.8 |
| 3 | O1-C2-C4-C5 -180°; C4-C5-C6-O7 4°; C5-C6-O7-H13 75°; C5-C6-C8-F9 -66° | 4.1 |
| 4 | O1-C2-C4-C5 0°; C4-C5-C6-O7 3°; C5-C6-O7-H13 75°; C5-C6-C8-F9 -67° | 5.7 |
| 5 | O1-C2-C4-C5 180°; C4-C5-C6-O7 141°; C5-C6-O7-H13 171°; C5-C6-C8-F9 -175° | 6.3 |

**O=C(Br)/C=C\[C@@H](O)CF**

| conformer | shape | energy above the lowest (kJ/mol) |
| --- | --- | --- |
| 1 | O1-C2-C4-C5 15°; C4-C5-C6-O7 156°; C5-C6-O7-H13 173°; C5-C6-C8-F9 -174° | 0.0 |
| 2 | O1-C2-C4-C5 -16°; C4-C5-C6-O7 71°; C5-C6-O7-H13 -75°; C5-C6-C8-F9 56°; hydrogen bond O7-H···O1 2.04 Å | 4.0 |
| 3 | O1-C2-C4-C5 -19°; C4-C5-C6-O7 77°; C5-C6-O7-H13 -72°; C5-C6-C8-F9 -53°; hydrogen bond O7-H···O1 2.13 Å | 7.3 |
| 4 | O1-C2-C4-C5 16°; C4-C5-C6-O7 147°; C5-C6-O7-H13 -70°; C5-C6-C8-F9 -51° | 9.1 |
| 5 | O1-C2-C4-C5 -18°; C4-C5-C6-O7 76°; C5-C6-O7-H13 -78°; C5-C6-C8-F9 170°; hydrogen bond O7-H···O1 2.15 Å | 10.3 |